Calculated effects of one substituent (isolated molecules, 298.15 K, machine-learned potential, ±2 kJ/mol)

Bond dissociation enthalpy

substituent,molecule,product,bond dissociation enthalpy (kJ/mol)
2-thienyl,NCCC(O)c1cccs1,NCC[CH]c1cccs1 + [OH],347
4-cyanophenyl,N#Cc1ccc(C(O)CCN)cc1,N#Cc1ccc([CH]CCN)cc1 + [OH],361
trimethylsilyl,C[Si](C)(C)C(O)CCN,C[Si](C)(C)[CH]CCN + [OH],384
H,NCCCO,[CH2]CCN + [OH],406
methoxymethyl,COCC(O)CCN,COC[CH]CCN + [OH],410
ethyl,CCC(O)CCN,CC[CH]CCN + [OH],413
hydroxy,NCCC(O)O,NCC[CH]O + [OH],414

substituent,molecule,product,bond dissociation enthalpy (kJ/mol)
phenyl,COP(=O)(OC)OC(C)Cc1ccccc1,C[CH]OP(=O)(OC)OC + [CH2]c1ccccc1,334
dimethylamino,COP(=O)(OC)OC(C)CN(C)C,C[CH]OP(=O)(OC)OC + [CH2]N(C)C,346
cyano,COP(=O)(OC)OC(C)CC#N,C[CH]OP(=O)(OC)OC + [CH2]C#N,353
acetyl,COP(=O)(OC)OC(C)CC(C)=O,C[CH]OP(=O)(OC)OC + [CH2]C(C)=O,360
methyl,CCC(C)OP(=O)(OC)OC,[CH2]C + C[CH]OP(=O)(OC)OC,378
nitro,COP(=O)(OC)OC(C)C[N+](=O)[O-],C[CH]OP(=O)(OC)OC + [CH2][N+](=O)[O-],379
H,COP(=O)(OC)OC(C)C,C[CH]OP(=O)(OC)OC + [CH3],380

Deprotonation enthalpy

substituent,molecule,product,deprotonation enthalpy (kJ/mol)
nitro,NN1CCC([N+](=O)[O-])CC1=O,NN1CC[C-]([N+](=O)[O-])CC1=O,1454
formyl,NN1CCC(C=O)CC1=O,NN1CC[C-](C=O)CC1=O,1479
acetyl,CC(=O)C1CCN(N)C(=O)C1,CC(=O)[C-]1CCN(N)C(=O)C1,1498
carboxy,NN1CCC(C(=O)O)CC1=O,NN1CC[C-](C(=O)O)CC1=O,1500
methylsulfonyl,CS(=O)(=O)C1CCN(N)C(=O)C1,CS(=O)(=O)[C-]1CCN(N)C(=O)C1,1506
methoxycarbonyl,COC(=O)C1CCN(N)C(=O)C1,COC(=O)[C-]1CCN(N)C(=O)C1,1513
cyano,N#CC1CCN(N)C(=O)C1,N#C[C-]1CCN(N)C(=O)C1,1521
carbamoyl,NC(=O)C1CCN(N)C(=O)C1,NC(=O)[C-]1CCN(N)C(=O)C1,1530